Bond lengths and angles (calculated, isolated molecules, atoms numbered as in the SMILES, hydrogens last)

**CC[C@@H]1CCC[C@@H]2CCC[C@]2(O)N[C@@H]1S(N)(=O)=O**

bond: length (Å)
- C1-C2: 1.524
- C2-C3: 1.530
- C3-C4: 1.540
- C4-C5: 1.532
- C5-C6: 1.534
- C6-C7: 1.534
- C7-C8: 1.530
- C8-C9: 1.537
- C9-C10: 1.541
- C10-C11: 1.540
- C11-O12: 1.418
- C11-N13: 1.448
- N13-C14: 1.436
- C14-S15: 1.805
- S15-N16: 1.656
- S15=O17: 1.432
- S15=O18: 1.432
- C14-C3: 1.539
- C11-C7: 1.543
- C1-H19: 1.090
- C1-H20: 1.089
- C1-H21: 1.090
- C2-H22: 1.093
- C2-H23: 1.090
- C3-H24: 1.095
- C4-H25: 1.092
- C4-H26: 1.092
- C5-H27: 1.093
- C5-H28: 1.093
- C6-H29: 1.092
- C6-H30: 1.093
- C7-H31: 1.090
- C8-H32: 1.090
- C8-H33: 1.089
- C9-H34: 1.090
- C9-H35: 1.088
- C10-H36: 1.088
- C10-H37: 1.091
- O12-H38: 0.964
- N13-H39: 1.008
- C14-H40: 1.091
- N16-H41: 1.011
- N16-H42: 1.010

angle: value (degrees)
- C1-C2-C3: 112.0
- C2-C3-C4: 113.2
- C2-C3-C14: 113.9
- C4-C3-C14: 110.9
- C3-C4-C5: 118.9
- C4-C5-C6: 118.8
- C5-C6-C7: 115.2
- C6-C7-C8: 113.0
- C6-C7-C11: 111.3
- C8-C7-C11: 101.2
- C7-C8-C9: 104.0
- C8-C9-C10: 105.2
- C9-C10-C11: 106.1
- C10-C11-O12: 111.4

**CC[C@@H]1CCC[C@@H]2CCC[C@]2(O)N[C@H]1S(N)(=O)=O**

bond: length (Å)
- C1-C2: 1.524
- C2-C3: 1.538
- C3-C4: 1.542
- C4-C5: 1.525
- C5-C6: 1.526
- C6-C7: 1.536
- C7-C8: 1.534
- C8-C9: 1.538
- C9-C10: 1.541
- C10-C11: 1.534
- C11-O12: 1.435
- C11-N13: 1.450
- N13-C14: 1.441
- C14-S15: 1.829
- S15-N16: 1.642
- S15=O17: 1.432
- S15=O18: 1.442
- C14-C3: 1.532
- C11-C7: 1.540
- C1-H19: 1.091
- C1-H20: 1.089
- C1-H21: 1.089
- C2-H22: 1.092
- C2-H23: 1.090
- C3-H24: 1.091
- C4-H25: 1.092
- C4-H26: 1.092
- C5-H27: 1.092
- C5-H28: 1.095
- C6-H29: 1.093
- C6-H30: 1.093
- C7-H31: 1.092
- C8-H32: 1.089
- C8-H33: 1.088
- C9-H34: 1.089
- C9-H35: 1.087
- C10-H36: 1.088
- C10-H37: 1.089
- O12-H38: 0.967
- N13-H39: 1.011
- C14-H40: 1.092
- N16-H41: 1.011
- N16-H42: 1.014

angle: value (degrees)
- C1-C2-C3: 114.8
- C2-C3-C4: 110.8
- C2-C3-C14: 113.0
- C4-C3-C14: 110.0
- C3-C4-C5: 114.5
- C4-C5-C6: 116.6
- C5-C6-C7: 116.1
- C6-C7-C8: 111.4
- C6-C7-C11: 113.0
- C8-C7-C11: 100.7
- C7-C8-C9: 104.4
- C8-C9-C10: 105.3
- C9-C10-C11: 105.9
- C10-C11-O12: 104.5

**CC[C@@H]1CCC[C@H]2CCC[C@@]2(O)N[C@@H]1S(N)(=O)=O**

bond: length (Å)
- C1-C2: 1.523
- C2-C3: 1.535
- C3-C4: 1.535
- C4-C5: 1.533
- C5-C6: 1.542
- C6-C7: 1.531
- C7-C8: 1.546
- C8-C9: 1.547
- C9-C10: 1.527
- C10-C11: 1.526
- C11-O12: 1.419
- C11-N13: 1.449
- N13-C14: 1.430
- C14-S15: 1.819
- S15-N16: 1.656
- S15=O17: 1.432
- S15=O18: 1.430
- C14-C3: 1.532
- C11-C7: 1.540
- C1-H19: 1.089
- C1-H20: 1.090
- C1-H21: 1.090
- C2-H22: 1.093
- C2-H23: 1.089
- C3-H24: 1.093
- C4-H25: 1.092
- C4-H26: 1.094
- C5-H27: 1.092
- C5-H28: 1.091
- C6-H29: 1.091
- C6-H30: 1.095
- C7-H31: 1.092
- C8-H32: 1.090
- C8-H33: 1.088
- C9-H34: 1.088
- C9-H35: 1.087
- C10-H36: 1.091
- C10-H37: 1.088
- O12-H38: 0.963
- N13-H39: 1.008
- C14-H40: 1.090
- N16-H41: 1.010
- N16-H42: 1.010

angle: value (degrees)
- C1-C2-C3: 112.0
- C2-C3-C4: 111.9
- C2-C3-C14: 113.4
- C4-C3-C14: 110.2
- C3-C4-C5: 116.8
- C4-C5-C6: 116.3
- C5-C6-C7: 116.5
- C6-C7-C8: 111.6
- C6-C7-C11: 114.5
- C8-C7-C11: 103.2
- C7-C8-C9: 107.0
- C8-C9-C10: 105.1
- C9-C10-C11: 102.6
- C10-C11-O12: 109.9